# Reaction energies, calculated (isolated molecules, 298.15 K, ±4 kJ/mol)

| reaction | type | reaction enthalpy (kJ/mol) |
| --- | --- | --- |
| CN(c1cc2ccccc2cn1)c1[nH]nc2ccccc12 + chlorine, ClCl ⇌ CN(c1ncc2ccccc2c1Cl)c1[nH]nc2ccccc12 + hydrogen chloride, Cl | chlorination of the aromatic ring | -106.8 |
| CN(c1cc2ccccc2cn1)c1[nH]nc2ccccc12 + nitric acid, O[N+](=O)[O-] ⇌ CN(c1cc2ccccc2cn1)c1[nH]nc2c([N+](=O)[O-])cccc12 + water, O | nitration of the aromatic ring with nitric acid | -113.2 |
| CN(c1cc2cnccc2cn1)C1OCCO1 + chlorine, ClCl ⇌ CN(c1cc2cnccc2cn1)C1OCC(Cl)O1 + hydrogen chloride, Cl | chlorination of a saturated carbon | -141.0 |
| CN(c1cc2cnccc2cn1)C1OCCO1 + chlorine, ClCl ⇌ CN(c1ncc2ccncc2c1Cl)C1OCCO1 + hydrogen chloride, Cl | chlorination of the aromatic ring | -101.7 |